Cube of single atoms of Cl, Na and O, Na6Cl6O7, computed

Start (Å):
O (0.01, 0.06, -0.03); Na (2.36, 0.08, 0.00); Cl (4.65, 0.02, 0.14); O (4.81, 2.02, 0.02); Na (4.87, 4.32, 0.02); Cl (3.02, 4.82, 0.04); O (0.76, 4.96, 0.04); Na (0.04, 3.34, 0.16); Cl (0.03, 0.02, 3.59); O (3.32, -0.00, 4.88); Na (4.97, 0.75, 4.78); Cl (4.86, 2.96, 4.79); O (4.39, 4.82, 4.78); Na (2.10, 4.84, 4.75); Cl (-0.10, 4.57, 4.85); O (0.04, 2.36, 4.78); Na (4.90, -0.07, 2.48); Cl (4.77, 4.74, 2.36); O (-0.01, 4.89, 2.45)

Relaxed: Na6Cl6O7
Energy released: 479 kcal/mol, ±2%

Relaxed positions (Å):
O (-0.12, 1.13, 1.37); Na (1.69, 1.21, -0.15); Cl (4.19, 0.76, -1.34); O (3.90, 1.04, 0.29); Na (4.26, 2.79, 1.61); Cl (1.80, 4.00, -0.30); O (2.06, 3.78, 1.34); Na (0.35, 2.91, 2.65); Cl (0.07, -0.38, 1.77); O (3.70, 1.33, 3.36); Na (3.72, 3.03, 4.80); Cl (4.88, 5.42, 6.88); O (4.82, 3.86, 6.83); Na (2.66, 5.58, 2.73); Cl (1.37, 4.25, 4.64); O (1.43, -0.84, 1.15); Na (3.50, -0.37, 1.96); Cl (5.05, 4.76, 3.22); O (0.43, 5.21, 2.05)

Heated to 2200 K, 1.5 ps at each temperature: Na6Cl5O5, ClO and O

---

Star of single atoms of Al, Cl and H, Al7H7Cl6

Start (Å):
H -0.63 4.10 -0.01
Al -1.01 2.64 -0.05
Cl -1.56 0.90 -0.02
H -2.02 -0.51 0.05
Al -2.57 -2.21 0.06
Cl -3.00 -3.60 -0.15
H -1.47 -3.33 -0.05
Al -0.10 -2.39 0.11
Cl 1.14 -1.36 -0.08
H 2.53 -0.54 -0.02
Al 3.84 0.56 0.05
Cl 5.20 1.56 0.07
H 2.61 1.76 0.05
Al 0.76 1.73 0.03
Cl -2.50 1.75 -0.07
H -4.05 1.80 0.02
Al -3.85 0.62 -0.10
Cl 1.47 -3.30 0.00
H 2.80 -4.26 -0.01
Al 2.60 -2.03 -0.01

Relaxed: Al3H3Cl3, Al2H2Cl2 and Al2H2Cl
Energy released: 96.5 eV, ±2%

Relaxed positions (Å):
H (-0.24, 1.51, 3.79); Al (-0.64, 0.94, 2.39); Cl (-1.33, -1.27, 2.71); H (-1.04, -2.41, -0.58); Al (-1.78, -0.79, -0.90); Cl (-2.37, -1.12, -2.92); H (0.46, -4.59, -1.05); Al (0.41, -3.05, -0.89); Cl (1.49, -1.93, -2.48); H (2.32, 2.06, -2.67); Al (1.98, 2.16, -1.14); Cl (3.06, 3.40, 0.15); H (0.31, 2.28, -0.84); Al (0.09, 0.77, -0.04); Cl (-2.88, 1.47, 2.02); H (-4.42, -1.27, 1.95); Al (-3.11, -0.73, 1.28); Cl (1.71, -2.25, 0.75); H (3.87, -0.70, -0.89); Al (2.31, -0.56, -0.76)

Heated to 2200 K, 1.5 ps at each temperature: AlH3, AlHCl2, Al2HCl, 2 AlHCl and AlCl